**Effects of one substituent (calculated, isolated molecules, 298.15 K, ±2 kJ/mol)**

Bond dissociation enthalpy

substituent: molecule, product, bond dissociation enthalpy (kJ/mol)
dihydroxyboryl: CC(=O)OCC(CC=O)B(O)O, CC(=O)OCC([CH]C=O)B(O)O + [H], 362.5
H: CC(=O)OCCCC=O, CC(=O)OCC[CH]C=O + [H], 379.1
2-thienyl: CC(=O)OCC(CC=O)c1cccs1, CC(=O)OCC([CH]C=O)c1cccs1 + [H], 380.9
phenoxy: CC(=O)OCC(CC=O)Oc1ccccc1, CC(=O)OCC([CH]C=O)Oc1ccccc1 + [H], 381.0
trifluoromethoxy: CC(=O)OCC(CC=O)OC(F)(F)F, CC(=O)OCC([CH]C=O)OC(F)(F)F + [H], 385.7
acetyl: CC(=O)OCC(CC=O)C(C)=O, CC(=O)OCC([CH]C=O)C(C)=O + [H], 386.3
methoxy: COC(CC=O)COC(C)=O, COC([CH]C=O)COC(C)=O + [H], 386.6
acetamido: CC(=O)NC(CC=O)COC(C)=O, CC(=O)NC([CH]C=O)COC(C)=O + [H], 388.1

phenyl: CC(=O)N1CCC(c2ccccc2)CC1=O, CC(=O)N1[CH]CC(c2ccccc2)CC1=O + [H], 393.0
vinyl: C=CC1CCN(C(C)=O)C(=O)C1, C=CC1C[CH]N(C(C)=O)C(=O)C1 + [H], 393.1
cyclopropyl: CC(=O)N1CCC(C2CC2)CC1=O, CC(=O)N1[CH]CC(C2CC2)CC1=O + [H], 393.2
ethynyl: C#CC1CCN(C(C)=O)C(=O)C1, C#CC1C[CH]N(C(C)=O)C(=O)C1 + [H], 393.5
tert-butyl: CC(=O)N1CCC(C(C)(C)C)CC1=O, CC(=O)N1[CH]CC(C(C)(C)C)CC1=O + [H], 393.7
amino: CC(=O)N1CCC(N)CC1=O, CC(=O)N1[CH]CC(N)CC1=O + [H], 394.0
acetamido: CC(=O)NC1CCN(C(C)=O)C(=O)C1, CC(=O)NC1C[CH]N(C(C)=O)C(=O)C1 + [H], 394.0
aminomethyl: CC(=O)N1CCC(CN)CC1=O, CC(=O)N1[CH]CC(CN)CC1=O + [H], 394.1

Proton affinity

substituent: molecule, product, proton affinity (kJ/mol)
H: CC(=N)S, CC(=[NH2+])S, 918.2
ethynyl: C#CCC(=N)S, C#CCC(=[NH2+])S, 919.9
oxiranyl: N=C(S)CC1CO1, [NH2+]=C(S)CC1CO1, 933.5
carbamoyl: N=C(S)CC(N)=O, NC(=O)CC(=[NH2+])S, 942.3
2-hydroxyethyl: N=C(S)CCCO, [NH2+]=C(S)CCCO, 959.7
aminomethyl: N=C(S)CCN, NCCC(=[NH2+])S, 967.9